# Conformers, calculated (isolated molecules, atoms numbered as in the SMILES, hydrogens last, from a machine-learned potential, ±0.1 kcal/mol)

## C[S@](=O)/C(O)=C\C(=O)CCC(=O)O

conformer,shape,ΔE (kcal/mol)
1,C1-S2-C4-O5 103°; S2-C4-O5-H17 1°; C4-C6-C7-O8 2°; C6-C7-C9-C10 -165°; C7-C9-C10-C11 64°; hydrogen bond O5-H···O3 1.68 Å,0.00
2,C1-S2-C4-O5 101°; S2-C4-O5-H17 2°; C4-C6-C7-O8 8°; C6-C7-C9-C10 171°; C7-C9-C10-C11 -67°; hydrogen bond O5-H···O3 1.69 Å,0.70
3,C1-S2-C4-O5 101°; S2-C4-O5-H17 2°; C4-C6-C7-O8 8°; C6-C7-C9-C10 177°; C7-C9-C10-C11 178°; hydrogen bond O5-H···O3 1.69 Å,1.41
4,C1-S2-C4-O5 102°; S2-C4-O5-H17 2°; C4-C6-C7-O8 7°; C6-C7-C9-C10 -174°; C7-C9-C10-C11 61°; hydrogen bond O5-H···O3 1.68 Å,1.88

## O=C(c1ccccc1)[C@H]1CC[C@H]2CCC[C@H]3NCOC[C@]23CSC1

conformer,shape,ΔE (kcal/mol)
1,O1-C2-C3-C4 -2°; O1-C2-C9-C10 -97°; C11 on C12 equatorial; N17 on C16 equatorial; C20 on C21 equatorial; C22 on C21 axial; C15 on C16 equatorial; C22 on C21 axial; C12 on C21 equatorial,0.00
2,O1-C2-C3-C4 -173°; O1-C2-C9-C10 -102°; C11 on C12 equatorial; N17 on C16 equatorial; C20 on C21 equatorial; C22 on C21 axial; C15 on C16 equatorial; C22 on C21 axial; C12 on C21 equatorial,0.01
3,O1-C2-C3-C4 170°; O1-C2-C9-C10 -20°; C11 on C12 equatorial; N17 on C16 equatorial; C20 on C21 equatorial; C22 on C21 axial; C15 on C16 equatorial; C22 on C21 axial; C12 on C21 equatorial,0.33
4,O1-C2-C3-C4 178°; O1-C2-C9-C10 -96°,1.10
5,O1-C2-C3-C4 176°; O1-C2-C9-C10 -23°,2.45

## O=C(c1ccccc1)[C@H]1CC[C@H]2CCC[C@@H]3NCOC[C@]23CSC1

conformer,shape,ΔE (kcal/mol)
1,O1-C2-C3-C4 -167°; O1-C2-C9-C10 -104°; C11 on C12 axial; N17 on C16 equatorial; C20 on C21 axial; C22 on C21 equatorial; C15 on C16 axial; C22 on C21 axial; C12 on C21 equatorial,0.00
2,O1-C2-C3-C4 -163°; O1-C2-C9-C10 96°; C11 on C12 axial; N17 on C16 equatorial; C20 on C21 axial; C22 on C21 equatorial; C15 on C16 axial; C22 on C21 axial; C12 on C21 equatorial,2.93
3,O1-C2-C3-C4 -2°; O1-C2-C9-C10 -25°; C11 on C12 axial; N17 on C16 equatorial; C20 on C21 axial; C22 on C21 equatorial; C15 on C16 axial; C22 on C21 axial; C12 on C21 equatorial,3.68
4,O1-C2-C3-C4 -175°; O1-C2-C9-C10 -98°; C11 on C12 axial; N17 on C16 equatorial; C20 on C21 axial; C22 on C21 equatorial; C15 on C16 axial; C22 on C21 axial; C12 on C21 equatorial,4.11

## O=C(c1ccccc1)[C@H]1CC[C@H]2CCC[C@@H]3NCOC[C@@]23CSC1

conformer,shape,ΔE (kcal/mol)
1,O1-C2-C3-C4 -175°; O1-C2-C9-C10 -104°,0.00
2,O1-C2-C3-C4 -1°; O1-C2-C9-C10 -102°,0.03
3,O1-C2-C3-C4 179°; O1-C2-C9-C10 114°,0.97
4,O1-C2-C3-C4 -9°; O1-C2-C9-C10 -18°,1.04
5,O1-C2-C3-C4 151°; O1-C2-C9-C10 -7°,3.79

## FC(F)c1ncnn1CN(Cc1ccnnc1)C1CCC1

conformer,shape,ΔE (kcal/mol)
1,F1-C2-C4-N5 125°; N7-N8-C9-N10 -64°; N8-C9-N10-C11 -71°; C9-N10-C11-C12 82°; N10-C11-C12-C13 -146°,0.00
2,F1-C2-C4-N5 -120°; N7-N8-C9-N10 -60°; N8-C9-N10-C11 -70°; C9-N10-C11-C12 148°; N10-C11-C12-C13 -45°,0.68
3,F1-C2-C4-N5 -122°; N7-N8-C9-N10 59°; N8-C9-N10-C11 -162°; C9-N10-C11-C12 71°; N10-C11-C12-C13 -152°,0.93
4,F1-C2-C4-N5 -102°; N7-N8-C9-N10 104°; N8-C9-N10-C11 -73°; C9-N10-C11-C12 146°; N10-C11-C12-C13 -24°,0.94
5,F1-C2-C4-N5 -105°; N7-N8-C9-N10 105°; N8-C9-N10-C11 -75°; C9-N10-C11-C12 160°; N10-C11-C12-C13 136°,0.96

## Cc1ccc([C@H](Cl)CCOc2ccccc2)cc1

conformer,shape,ΔE (kcal/mol)
1,C4-C5-C6-Cl7 -130°; C5-C6-C8-C9 -58°; C6-C8-C9-O10 -59°; C8-C9-O10-C11 179°; C9-O10-C11-C12 -180°,0.00
2,C4-C5-C6-Cl7 58°; C5-C6-C8-C9 -58°; C6-C8-C9-O10 -55°; C8-C9-O10-C11 -78°; C9-O10-C11-C12 -2°,1.58
3,C4-C5-C6-Cl7 62°; C5-C6-C8-C9 -58°; C6-C8-C9-O10 -175°; C8-C9-O10-C11 -178°; C9-O10-C11-C12 179°,1.74
4,C4-C5-C6-Cl7 -116°; C5-C6-C8-C9 -174°; C6-C8-C9-O10 174°; C8-C9-O10-C11 -178°; C9-O10-C11-C12 177°,1.82
5,C4-C5-C6-Cl7 -124°; C5-C6-C8-C9 -64°; C6-C8-C9-O10 73°; C8-C9-O10-C11 -169°; C9-O10-C11-C12 167°,2.00